**Conformers of Oc1cccc(-c2ccc(F)cc2)c1 (computed, isolated molecules, atoms numbered as in the SMILES, hydrogens last, ±0.1 kcal/mol)**

conformer: shape | relative energy (kcal/mol)
- 1: H15-O1-C2-C3 -1°; C5-C6-C7-C8 38° | 0.00
- 2: H15-O1-C2-C3 180°; C5-C6-C7-C8 -39° | 0.04